Calculated acidities (isolated molecules, 298.15 K, from a machine-learned potential, ±2 kJ/mol)

O=CCOC(=O)CO

ion formed: atom; deprotonation enthalpy (kJ/mol)
O=C[CH-]OC(=O)CO: C; 1457.8
O=CCOC(=O)C[O-]: O; 1507.1
O=CCOC(=O)[CH-]O: C; 1507.5

O=CCOC(=O)C[N+](=O)[O-]

O=CCOC(=O)[CH-][N+](=O)[O-]: C; 1377.8
O=C[CH-]OC(=O)C[N+](=O)[O-]: C; 1424.1

[N-]=[N+]=CCC(=O)OCBr

[N-]=[N+]=C[CH-]C(=O)OCBr: C; 1437.4

[N-]=[N+]=CCC(=O)OCC(=O)O

[N-]=[N+]=CCC(=O)OCC(=O)[O-]: O; 1391.1
[N-]=[N+]=C[CH-]C(=O)OCC(=O)O: C; 1410.6
[N-]=[N+]=CCC(=O)O[CH-]C(=O)O: C; 1500.6